Calculated deprotonation enthalpies of O=CC1CNC(F)O1 (gas phase, 298.15 K, ±1.9 kJ/mol)

| ion formed | atom | deprotonation enthalpy (kJ/mol) |
| --- | --- | --- |
| O=CC1C[N-]C(F)O1 | N | 1500 |
| O=C[C-]1CNC(F)O1 | C | 1507 |